**Snake of single atoms of O and Si, Si6O5, calculated**

Start (Å):
Si 0.09 0.00 -0.08
O 0.80 1.23 0.00
O 1.92 1.89 0.04
Si 3.82 -0.12 -0.03
O 4.53 -1.45 -0.07
Si 5.83 -1.82 -0.04
Si 6.77 -0.86 -0.11
Si 7.56 0.47 -0.06
O 8.42 1.60 0.04
O 9.67 1.83 -0.07
Si 10.59 0.69 -0.06

Relaxed: Si6O5
Energy released: 52.5 eV, ±2%

Relaxed positions (Å):
Si (3.74, 2.24, -0.03); O (3.19, 1.23, -1.22); O (4.89, 0.99, 0.39); Si (4.26, -0.05, -1.03); O (3.51, -1.37, -0.41); Si (4.89, -2.38, -0.30); Si (6.28, -0.87, -1.69); Si (6.54, 0.46, 0.17); O (7.14, -0.01, 1.65); O (7.46, 1.86, 0.28); Si (8.10, 1.37, 1.76)

* * *

**Spider of single atoms of C, H, N and O, C10H9N9O10**

Start (Å):
C (1.37, 0.09, -0.00); O (-0.34, 1.19, -0.02); H (-1.18, 0.47, -0.01); C (-1.02, -0.55, -0.03); N (-0.36, -1.25, -0.03); O (0.65, -1.07, 0.07); H (2.22, 1.00, 0.52); C (3.21, 1.42, 1.10); N (3.91, 1.71, 0.06); O (4.78, 2.02, -0.92); H (0.91, 2.29, 0.45); C (1.33, 3.28, 0.92); N (1.61, 4.05, 0.04); O (1.93, 4.78, -0.83); H (-0.91, 2.20, 0.57); C (-1.29, 3.29, 1.02); N (-1.74, 4.01, -0.03); O (-2.05, 4.79, -0.82); H (-2.25, 0.93, 0.61); C (-3.24, 1.28, 0.99); N (-4.07, 1.60, 0.14); O (-4.63, 1.98, -0.85); H (-2.30, -1.07, 0.58); C (-3.27, -1.28, 0.93); N (-4.06, -1.72, 0.09); O (-4.75, -2.07, -0.93); H (-0.85, -2.32, 0.47); C (-1.37, -3.19, 1.05); N (-1.62, -4.05, 0.19); O (-2.02, -4.70, -0.93); H (1.03, -2.26, 0.58); C (1.33, -3.22, 0.98); N (1.70, -4.02, 0.10); O (1.95, -4.77, -0.83); H (2.30, -0.88, 0.49); C (3.32, -1.32, 1.12); N (3.93, -1.64, 0.03); O (4.85, -1.97, -0.88)

Relaxed: 8 CHNO, CO2 (carbon dioxide) and CHN
Energy released: 41.0 eV, ±2%